## Computed geometry and vibrations of CO[C@@]1(C(=O)NC(C)(C)C)C[C@H](S(N)(=O)=O)O1, C9H18N2O5S (gas phase, Å, at the energy minimum)

35
CO[C@@]1(C(=O)NC(C)(C)C)C[C@H](S(N)(=O)=O)O1 C9H18N2O5S
H 2.0924 -3.1539 2.9817
O 1.4973 -4.1293 0.6044
C -2.8618 0.2205 0.8588
N 1.2008 -2.8077 2.6603
H -1.7493 2.7453 -1.2132
H 1.9033 2.8418 -0.5643
C 2.7263 2.2449 -0.1753
C 0.3381 0.8275 -0.8805
H -1.9425 0.5123 -2.4532
C 1.9107 -1.2416 -1.0732
H 0.9204 -1.9298 3.0728
C 1.6864 0.1749 -0.5280
O -0.3215 -2.4265 0.7800
H 3.6700 2.7242 -0.4108
N -0.6711 0.5095 -0.0551
O 0.2619 1.5256 -1.8788
H -2.6806 -0.8515 0.9449
H -2.3943 -0.9437 -1.5448
C 2.1202 -1.6239 0.3912
H -2.5677 0.7034 1.7915
H -3.3630 2.5239 -0.5168
O 2.7622 0.9683 -0.8112
C -2.0885 0.8058 -0.3152
O 1.7328 -0.3288 0.8522
H -3.5793 0.3445 -1.8022
H 2.7810 -1.3256 -1.7133
C -2.3017 2.3140 -0.3827
H 3.1320 -1.9031 0.6872
S 1.0122 -2.8649 1.0442
H -3.9290 0.3788 0.7130
H -0.4687 -0.1959 0.6359
H 2.6357 2.1285 0.9049
H -1.9721 2.7841 0.5438
C -2.5258 0.1363 -1.6155
H 1.0336 -1.6876 -1.5329

Frequencies (harmonic, cm-1): 19, 45, 52, 70, 101, 117, 120, 130, 168, 202, 209, 223, 251, 256, 269, 272, 288, 314, 325, 353, 355, 384, 406, 450, 452, 467, 491, 502, 527, 536, 566, 584, 619, 719, 751, 778, 860, 865, 896, 909, 943, 950, 958, 971, 986, 1001, 1059, 1062, 1074, 1076, 1087, 1102, 1182, 1190, 1204, 1223, 1251, 1262, 1272, 1274, 1282, 1290, 1323, 1349, 1400, 1403, 1420, 1429, 1473, 1479, 1480, 1498, 1501, 1502, 1506, 1513, 1520, 1533, 1576, 1590, 1745, 3032, 3037, 3041, 3042, 3080, 3109, 3111, 3113, 3114, 3122, 3126, 3137, 3147, 3165, 3188, 3538, 3600, 3659
Zero-point energy: 180.4 kcal/mol
Entropy at 298.15 K (vibrations below 60 cm^-1 counted as 60): 580.5 J/(mol K)
Rotational constants (GHz): 0.566, 0.346, 0.254